Vibrations, computed (gas phase, harmonic)

COC(=O)[C@H](F)Cc1ccncc1, C9H10FNO2

Harmonic vibrations (cm^-1): 27, 38, 67, 92, 135, 157, 199, 220, 263, 335, 366, 386, 438, 500, 509, 610, 641, 678, 756, 786, 806, 852, 887, 891, 942, 982, 995, 1004, 1010, 1063, 1094, 1104, 1118, 1186, 1209, 1225, 1238, 1246, 1274, 1295, 1339, 1369, 1378, 1397, 1447, 1477, 1484, 1498, 1505, 1533, 1611, 1650, 1791, 3068, 3069, 3087, 3125, 3153, 3172, 3176, 3190, 3194, 3201
Zero-point energy: 4.931 eV
Entropy at 298.15 K (vibrations below 60 cm^-1 counted as 60): 458.1 J/(mol K)
Rotational constants (GHz): 1.187, 0.631, 0.541

COC(=O)C[C@H](F)C1CC1, C7H11FO2

Harmonic vibrations (cm^-1): 18, 63, 90, 144, 158, 171, 222, 279, 304, 330, 384, 482, 520, 624, 729, 777, 833, 846, 911, 944, 959, 972, 1034, 1051, 1068, 1086, 1126, 1134, 1161, 1186, 1204, 1217, 1225, 1241, 1270, 1333, 1342, 1408, 1461, 1476, 1479, 1482, 1497, 1508, 1523, 1790, 3064, 3068, 3078, 3128, 3150, 3151, 3154, 3166, 3184, 3238, 3250
Zero-point energy: 4.754 eV
Entropy at 298.15 K (vibrations below 60 cm^-1 counted as 60): 427.4 J/(mol K)
Rotational constants (GHz): 2.204, 0.799, 0.663

COC(=O)C[C@H](F)NC(C)=O, C6H10FNO3

Harmonic vibrations (cm^-1): 22, 26, 71, 74, 95, 124, 158, 191, 216, 256, 331, 394, 420, 507, 572, 601, 613, 642, 678, 774, 873, 906, 960, 1002, 1017, 1051, 1062, 1066, 1181, 1186, 1219, 1247, 1276, 1281, 1360, 1392, 1409, 1416, 1466, 1478, 1484, 1493, 1498, 1507, 1552, 1777, 1780, 3054, 3071, 3076, 3127, 3136, 3148, 3156, 3177, 3188, 3589
Zero-point energy: 4.552 eV
Entropy at 298.15 K (vibrations below 60 cm^-1 counted as 60): 465.3 J/(mol K)
Rotational constants (GHz): 2.496, 0.538, 0.482